Conformers (calculated, gas phase, atoms numbered as in the SMILES, hydrogens last, ±0.1 kcal/mol)

CC(=O)[C@@]1(C(=O)O[C@]2(O)CCNC[C@H]2F)CCN1

conformer: shape | energy above the lowest (kcal/mol)
1: C1-C2-C4-C5 70°; C2-C4-C5-O6 32°; C4-C5-O7-C8 -179°; C5-O7-C8-O9 -52°; O7-C8-O9-H22 66°; O7 on C8 axial; O9 on C8 equatorial; F15 on C14 axial; hydrogen bond O9-H···O6 2.05 Å | 0.00
2: C1-C2-C4-C5 63°; C2-C4-C5-O6 -129°; C4-C5-O7-C8 179°; C5-O7-C8-O9 -179°; O7-C8-O9-H22 69°; O7 on C8 equatorial; O9 on C8 axial; F15 on C14 equatorial | 0.11
3: C1-C2-C4-C5 67°; C2-C4-C5-O6 33°; C4-C5-O7-C8 -174°; C5-O7-C8-O9 -41°; O7-C8-O9-H22 57°; O7 on C8 equatorial; O9 on C8 axial; F15 on C14 equatorial; hydrogen bond O9-H···O6 1.93 Å | 2.03
4: C1-C2-C4-C5 -48°; C2-C4-C5-O6 118°; C4-C5-O7-C8 -180°; C5-O7-C8-O9 -57°; O7-C8-O9-H22 79°; hydrogen bond O9-H···O6 2.24 Å | 2.84
5: C1-C2-C4-C5 92°; C2-C4-C5-O6 -50°; C4-C5-O7-C8 177°; C5-O7-C8-O9 52°; O7-C8-O9-H22 -62°; O7 on C8 equatorial; O9 on C8 axial; F15 on C14 equatorial; hydrogen bond O9-H···O6 2.00 Å | 3.74

NC(=O)/C=C/C=C/Cc1ccccc1

1: H15-N1-C2-O3 -174°; N1-C2-C4-C5 180°; C4-C5-C6-C7 180°; C6-C7-C8-C9 0°; C7-C8-C9-C10 88° | 0.00
2: H15-N1-C2-O3 173°; N1-C2-C4-C5 -180°; C4-C5-C6-C7 179°; C6-C7-C8-C9 120°; C7-C8-C9-C10 122° | 0.37
3: H15-N1-C2-O3 3°; N1-C2-C4-C5 180°; C4-C5-C6-C7 -179°; C6-C7-C8-C9 120°; C7-C8-C9-C10 100° | 0.48
4: H15-N1-C2-O3 -10°; N1-C2-C4-C5 20°; C4-C5-C6-C7 -178°; C6-C7-C8-C9 2°; C7-C8-C9-C10 -90° | 1.51